**Calculated bond dissociation enthalpies (gas phase, 298.15 K, some bonds left out, ±0.02 eV)**

**C=CC(CO)N=C=O**

bond: radicals formed | bond dissociation enthalpy (eV)
- C-C: C=C[CH]N=C=O + [CH2]O | 2.989
- C-N: C=C[CH]CO + [N]=C=O | 3.460
- C-H: C=C[C](CO)N=C=O + [H] (hydrogen atom) | 3.521
- C-C: [CH]=C (vinyl radical) + O=C=N[CH]CO | 4.145
- C-H: C=CC([CH]O)N=C=O + [H] (hydrogen atom) | 4.155
- C-O: [CH2]C(C=C)N=C=O + [OH] (hydroxyl radical) | 4.199
- O-H: C=CC(C[O])N=C=O + [H] (hydrogen atom) | 4.603
- C-H: C=[C]C(CO)N=C=O + [H] (hydrogen atom) | 4.716
- C-H: [CH]=CC(CO)N=C=O + [H] (hydrogen atom) | 4.846

**CSCOB(O)O**

- C-S: C[S] + [CH2]OB(O)O | 3.100
- C-S: [CH3] (methyl radical) + OB(O)OC[S] | 3.197
- C-O: [CH2]SC + [O]B(O)O | 3.870
- C-H: CS[CH]OB(O)O + [H] (hydrogen atom) | 4.062
- C-H: [CH2]SCOB(O)O + [H] (hydrogen atom) | 4.106
- O-H: CSCOB([O])O + [H] (hydrogen atom) | 4.744
- B-O: CSC[O] + O[B]O | 5.807
- B-O: CSCO[B]O + [OH] (hydroxyl radical) | 6.439

**CB(C)CCCl**

- C-Cl: [CH2]CB(C)C + [Cl] (chlorine atom) | 3.548
- C-C: [CH2]B(C)C + [CH2]Cl | 3.551
- C-H: CB(C)[CH]CCl + [H] (hydrogen atom) | 4.027
- C-H: [CH2]B(C)CCCl + [H] (hydrogen atom) | 4.167
- C-H: CB(C)C[CH]Cl + [H] (hydrogen atom) | 4.167
- C-B: C[B]C + [CH2]CCl | 4.404

**O=C(O)CC=S**

- C-C: O=[C]O + [CH2]C=S | 3.094
- C-H: O=C(O)[CH]C=S + [H] (hydrogen atom) | 3.438
- C-C: [CH2]C(=O)O + [CH]=S | 3.448
- C-H: O=C(O)C[C]=S + [H] (hydrogen atom) | 4.057
- C-O: O=[C]CC=S + [OH] (hydroxyl radical) | 4.721
- O-H: [O]C(=O)CC=S + [H] (hydrogen atom) | 4.813

**COc1cscc1CN**

- C-O: [CH3] (methyl radical) + NCc1cscc1[O] | 2.607
- C-N: [CH2]c1cscc1OC + [NH2] (amino radical) | 3.207
- C-H: COc1cscc1[CH]N + [H] (hydrogen atom) | 3.530
- C-H: [CH2]Oc1cscc1CN + [H] (hydrogen atom) | 4.262
- C-C: COc1[c]csc1 + [CH2]N | 4.358
- N-H: COc1cscc1C[NH] + [H] (hydrogen atom) | 4.371
- C-O: C[O] (methoxy radical) + NCc1[c]csc1 | 4.497
- C-H: COc1cs[c]c1CN + [H] (hydrogen atom) | 5.098
- C-H: COc1[c]scc1CN + [H] (hydrogen atom) | 5.128

**C=CC1CC(=O)N(F)C1**

- F-N: C=CC1C[N]C(=O)C1 + [F] (fluorine atom) | 3.043
- C-H: C=C[C]1CC(=O)N(F)C1 + [H] (hydrogen atom) | 3.660
- C-H: C=CC1[CH]C(=O)N(F)C1 + [H] (hydrogen atom) | 4.128
- C-H: C=CC1[CH]N(F)C(=O)C1 + [H] (hydrogen atom) | 4.163
- C-C: [CH]=C (vinyl radical) + O=C1C[CH]CN1F | 4.329
- C-H: C=[C]C1CC(=O)N(F)C1 + [H] (hydrogen atom) | 4.721
- C-H: [CH]=CC1CC(=O)N(F)C1 + [H] (hydrogen atom) | 4.838

**CC(=O)ONC(=O)O**

- N-O: CC([O])=O + [NH]C(=O)O | 2.612
- C-O: C[C]=O (acetyl radical) + [O]NC(=O)O | 2.973
- C-N: CC(=O)O[NH] + O=[C]O | 3.608
- N-H: CC(=O)O[N]C(=O)O + [H] (hydrogen atom) | 4.190
- C-C: [CH3] (methyl radical) + O=[C]ONC(=O)O | 4.221
- C-H: [CH2]C(=O)ONC(=O)O + [H] (hydrogen atom) | 4.295
- C-O: CC(=O)ON[C]=O + [OH] (hydroxyl radical) | 4.667
- O-H: CC(=O)ONC([O])=O + [H] (hydrogen atom) | 4.838

**CSC=CC1CC1C**

- C-S: [CH3] (methyl radical) + CC1CC1C=C[S] | 2.875
- C-S: C[S] + [CH]=CC1CC1C | 3.756
- C-H: CSC=C[C]1CC1C + [H] (hydrogen atom) | 4.035
- C-H: [CH2]SC=CC1CC1C + [H] (hydrogen atom) | 4.060
- C-C: CSC=CC1[CH]C1 + [CH3] (methyl radical) | 4.273
- C-H: [CH2]C1CC1C=CSC + [H] (hydrogen atom) | 4.291
- C-H: CS[C]=CC1CC1C + [H] (hydrogen atom) | 4.483
- C-H: CSC=CC1C[C]1C + [H] (hydrogen atom) | 4.587
- C-H: CSC=[C]C1CC1C + [H] (hydrogen atom) | 4.696
- C-H: CSC=CC1[CH]C1C + [H] (hydrogen atom) | 4.726
- C-C: [CH]=CSC + CC1[CH]C1 | 4.829